# Calculated geometry and vibrations (isolated molecules, Å, at the energy minimum)

## CC(C)[C@H]1C=C(CC(=O)O)C1, C9H14O2

25
C9H14O2
H 1.325 1.691 -4.768
C 0.037 1.263 0.539
H 0.047 -0.686 3.493
C -0.575 -2.471 1.476
H 0.057 -3.304 1.785
C -1.048 -0.105 -0.621
O 1.170 0.284 -2.994
H -1.022 -2.724 0.515
H -1.516 0.079 1.555
H 1.479 -1.636 3.103
H -1.380 -2.373 2.207
H 0.508 2.971 -1.643
H -2.119 -0.055 -0.826
H -0.611 -0.942 -1.163
C -0.653 -0.041 0.892
H 1.034 -1.305 0.670
C -0.054 2.081 -1.929
C -0.296 1.202 -0.757
H 1.426 0.080 2.700
C 0.224 -1.176 1.396
O 0.823 2.192 -4.114
C 0.833 -0.833 2.749
H 0.598 1.980 1.125
C 0.708 1.392 -3.032
H -0.994 2.436 -2.360

Frequencies (harmonic, cm-1): 34, 40, 62, 103, 155, 187, 224, 249, 290, 303, 359, 392, 411, 456, 491, 521, 625, 655, 755, 761, 856, 891, 899, 915, 931, 955, 972, 976, 999, 1020, 1092, 1145, 1153, 1181, 1186, 1210, 1217, 1234, 1241, 1292, 1307, 1332, 1360, 1393, 1403, 1406, 1419, 1452, 1478, 1493, 1498, 1510, 1516, 1690, 1821, 3010, 3024, 3025, 3030, 3044, 3050, 3092, 3096, 3100, 3108, 3109, 3111, 3184, 3774
Zero-point energy: 134.8 kcal/mol
Entropy at 298.15 K (vibrations below 60 cm^-1 counted as 60): 452.2 J/(mol K)
Rotational constants (GHz): 2.566, 0.490, 0.467

## NS(=O)(=O)[C@H]1CC[C@](O)(Cl)C1, C5H10ClNO3S

21
C5H10ClNO3S
N -1.917 -0.502 -2.224
C -0.335 0.720 1.308
H -0.240 1.773 1.556
H -1.839 -1.463 -2.522
C 0.952 -0.035 1.634
H -0.678 1.541 -0.702
O -3.085 0.390 -0.212
H -2.710 -0.030 -2.634
O 2.837 -0.777 0.224
H 1.464 0.339 2.518
O -1.739 -1.702 -0.054
H 1.122 0.316 -1.698
H 0.748 -1.100 1.758
H 0.636 -1.167 -0.857
C 0.778 -0.090 -0.753
C 1.784 0.101 0.368
Cl 2.410 1.821 0.296
S -1.945 -0.388 -0.582
C -0.500 0.577 -0.230
H 3.448 -0.650 0.955
H -1.191 0.326 1.852

Frequencies (harmonic, cm-1): 32, 65, 123, 163, 199, 231, 275, 294, 318, 345, 371, 409, 422, 456, 517, 550, 589, 592, 630, 650, 730, 830, 895, 905, 948, 979, 996, 1038, 1087, 1088, 1126, 1174, 1187, 1189, 1234, 1236, 1292, 1302, 1329, 1346, 1370, 1404, 1407, 1478, 1491, 1505, 1593, 3059, 3071, 3089, 3110, 3125, 3141, 3158, 3539, 3652, 3820
Zero-point energy: 103.1 kcal/mol
Entropy at 298.15 K (vibrations below 60 cm^-1 counted as 60): 439.0 J/(mol K)
Rotational constants (GHz): 1.775, 0.495, 0.484

## COc1ccc(CSC(=O)COC(F)(F)F)cc1, C11H11F3O3S

29
C11H11F3O3S
O 3.591 3.103 0.182
C 1.382 2.829 -0.517
C 2.609 2.244 -0.197
C 1.680 0.080 -0.684
H -4.118 -3.211 -0.035
H 1.803 -0.993 -0.747
H -0.627 2.498 -1.158
H -0.384 -1.136 -1.878
O -3.688 -1.956 1.582
C -2.908 -1.594 -0.714
C 2.761 0.863 -0.282
H 1.287 3.903 -0.448
F -4.222 -3.974 2.343
S -1.661 -0.640 0.076
H 5.275 2.004 -0.332
H 5.485 3.367 0.788
H -1.374 0.306 -2.099
H -4.910 -1.629 -0.006
F -2.897 -2.686 3.450
C -3.983 -2.157 0.201
F -2.229 -3.639 1.634
O -2.971 -1.789 -1.904
C 4.843 2.536 0.517
H 3.699 0.387 -0.044
C -3.263 -3.048 2.238
C 0.321 2.036 -0.913
C -0.707 -0.208 -1.412
C 0.454 0.648 -1.006
H 4.752 1.855 1.365

Frequencies (harmonic, cm-1): 15, 19, 31, 37, 50, 60, 94, 104, 139, 157, 200, 238, 265, 266, 339, 353, 379, 423, 438, 444, 490, 504, 520, 536, 555, 604, 629, 646, 663, 686, 714, 760, 770, 826, 846, 856, 872, 898, 952, 976, 1002, 1031, 1082, 1097, 1119, 1149, 1151, 1183, 1196, 1199, 1214, 1229, 1241, 1282, 1291, 1315, 1329, 1336, 1351, 1386, 1455, 1474, 1480, 1486, 1507, 1518, 1557, 1631, 1665, 1729, 3023, 3080, 3088, 3091, 3139, 3150, 3161, 3176, 3177, 3208, 3222
Zero-point energy: 132.3 kcal/mol
Entropy at 298.15 K (vibrations below 60 cm^-1 counted as 60): 574.0 J/(mol K)
Rotational constants (GHz): 0.797, 0.139, 0.126

## CS[C@H](CN)CCC#N, C6H12N2S

21
C6H12N2S
H 2.028 -2.012 -0.883
H -1.745 -0.920 -1.283
H -1.202 2.382 2.096
H 1.967 -1.863 0.892
C -0.883 0.433 2.757
H -0.163 -1.591 -1.666
C 2.299 -1.394 -0.031
C -0.165 -0.137 -0.088
N -1.100 -0.454 3.466
C -0.692 -0.663 -1.417
H -0.269 -0.924 0.663
C -0.932 1.098 0.373
N -0.602 0.361 -2.451
H 0.443 1.782 1.901
H 0.373 0.560 -2.641
S 1.609 0.264 -0.174
C -0.609 1.515 1.810
H -1.999 0.884 0.290
H -1.013 0.029 -3.312
H -0.726 1.933 -0.294
H 3.380 -1.285 -0.007

Frequencies (harmonic, cm-1): 27, 51, 94, 124, 162, 180, 208, 221, 264, 301, 339, 369, 398, 547, 607, 672, 745, 826, 844, 876, 948, 963, 978, 980, 1023, 1066, 1107, 1139, 1168, 1202, 1241, 1302, 1312, 1351, 1359, 1370, 1401, 1426, 1475, 1477, 1490, 1492, 1516, 1649, 2294, 2988, 3044, 3047, 3052, 3058, 3072, 3113, 3122, 3136, 3148, 3500, 3593
Zero-point energy: 112.2 kcal/mol
Entropy at 298.15 K (vibrations below 60 cm^-1 counted as 60): 437.9 J/(mol K)
Rotational constants (GHz): 1.702, 0.929, 0.743

## CCOC[C@H](O)c1cc(C)cnc1N(/C=N/c1ccns1)C(C)=O, C16H20N4O3S

44
C16H20N4O3S
N 0.892 -2.022 -2.159
H -0.066 2.599 2.227
C 1.634 2.532 -0.488
C -0.243 -1.496 -0.106
N 1.175 1.271 -0.842
C -1.973 2.960 3.174
H 0.647 0.557 1.489
C -1.053 -0.553 0.735
H 2.093 -5.395 -0.472
C 0.146 -1.217 -1.416
C 1.281 -3.178 -1.620
C -1.239 -0.058 -3.114
H -0.150 -2.989 1.420
H -1.464 2.219 1.218
C 0.942 -3.590 -0.334
H -2.027 4.000 2.855
C 0.165 -2.718 0.420
H -1.128 -2.071 -3.801
H -1.584 2.926 4.189
H -2.979 2.544 3.174
H 1.866 -4.804 1.175
O -2.153 -1.268 1.278
N 1.944 4.954 0.045
S 0.764 4.018 -0.630
H 3.827 4.651 0.827
H -2.238 -1.841 -2.456
N -0.291 -0.020 -2.072
H -2.682 -1.245 -4.079
C 2.965 4.184 0.372
H 0.536 -5.587 0.331
H 1.891 -3.812 -2.251
C -1.868 -1.394 -3.378
H -2.472 -0.733 2.014
O -1.020 0.836 2.702
C 1.386 -4.918 0.203
H -0.115 2.020 -2.330
C -0.216 0.014 1.878
C 0.278 1.189 -1.749
H 3.580 2.048 0.328
C -1.078 2.182 2.243
H 0.128 -0.813 2.500
H -1.418 0.268 0.113
O -1.524 0.947 -3.722
C 2.841 2.802 0.108

Frequencies (harmonic, cm-1): 18, 27, 39, 41, 46, 48, 58, 68, 72, 83, 98, 111, 135, 143, 166, 176, 201, 221, 241, 252, 283, 295, 305, 321, 332, 365, 376, 390, 444, 476, 478, 494, 516, 547, 562, 565, 590, 600, 610, 624, 648, 660, 726, 740, 768, 781, 816, 824, 824, 851, 870, 910, 921, 924, 963, 984, 997, 1012, 1024, 1042, 1045, 1058, 1063, 1069, 1092, 1105, 1130, 1151, 1162, 1187, 1203, 1210, 1229, 1259, 1261, 1285, 1301, 1308, 1313, 1314, 1324, 1344, 1376, 1386, 1397, 1406, 1406, 1421, 1426, 1438, 1457, 1462, 1479, 1485, 1493, 1495, 1495, 1497, 1506, 1507, 1528, 1569, 1624, 1648, 1680, 1779, 2998, 3034, 3042, 3045, 3047, 3050, 3058, 3106, 3113, 3131, 3131, 3134, 3134, 3136, 3167, 3178, 3183, 3201, 3239, 3770
Zero-point energy: 220.1 kcal/mol
Entropy at 298.15 K (vibrations below 60 cm^-1 counted as 60): 705.4 J/(mol K)
Rotational constants (GHz): 0.282, 0.159, 0.139

## N=C(CCl)OCc1cccs1, C7H8ClNOS

19
C7H8ClNOS
O 0.320 0.748 1.294
H -1.746 2.120 -1.409
H 2.332 0.776 2.861
C 2.395 0.069 2.039
C -1.027 0.530 0.826
S -0.686 -1.312 -1.294
C -1.023 -0.779 -2.884
H -1.531 1.475 1.006
C -1.082 0.226 -0.631
H 1.189 -2.207 1.874
C -1.455 1.101 -1.617
H -1.479 -0.256 1.426
H 2.883 0.551 1.197
Cl 3.403 -1.290 2.556
C -1.424 0.526 -2.914
N 0.507 -1.516 1.575
C 1.008 -0.359 1.630
H -1.682 1.053 -3.820
H -0.902 -1.453 -3.715

Frequencies (harmonic, cm-1): 36, 41, 68, 96, 170, 187, 264, 289, 362, 446, 510, 542, 574, 632, 652, 704, 719, 765, 810, 849, 868, 875, 892, 917, 956, 997, 1012, 1068, 1098, 1109, 1200, 1208, 1261, 1274, 1322, 1373, 1398, 1426, 1472, 1476, 1489, 1576, 1727, 3089, 3099, 3150, 3159, 3205, 3224, 3251, 3519
Zero-point energy: 89.2 kcal/mol
Entropy at 298.15 K (vibrations below 60 cm^-1 counted as 60): 436.9 J/(mol K)
Rotational constants (GHz): 2.012, 0.393, 0.363